**Enthalpies of isomers, computed (gas phase, 298.15 K)**

C12H18N4O4 (±4 kJ/mol)

| isomer | enthalpy above the lowest of these (kJ/mol) |
| --- | --- |
| CC(=O)[C@@]1(CN[C@H]2OCC[C@H]2C#N)CNCN1C(=O)O | 0 |
| CN(CO[C@@H]1[C@@H](C=O)CCC[C@@H]1/C=N/O)c1ncon1 | 308 |

C12H21NO (±1 kJ/mol)

| isomer | enthalpy above the lowest of these (kJ/mol) |
| --- | --- |
| O[C@@H](C1CC1)N1CC[C@H]2CCCC[C@H]21 | 5 |
| O[C@@H](C1CC1)N1CC[C@H]2CCCC[C@@H]21 | 0 |
| O[C@@H](C1CC1)N1CC[C@@H]2CCCC[C@@H]21 | 1 |
| O[C@@H](C1CC1)N1CC[C@@H]2CCCC[C@H]21 | 6 |

C10H10OS2 (±2 kJ/mol)

| isomer | enthalpy above the lowest of these (kJ/mol) |
| --- | --- |
| CC#CCC(=S)OCc1cccs1 | 192 |
| COCc1ccc(-c2cccs2)s1 | 49 |
| c1csc(COCc2cccs2)c1 | 56 |
| C=C/C=C(/C(=O)SC)c1cccs1 | 58 |
| OCCc1ccc(-c2cccs2)s1 | 0 |

C14H14N6O3 (±1.4 kJ/mol)

| isomer | enthalpy above the lowest of these (kJ/mol) |
| --- | --- |
| CC(=O)N/C(=N\c1cncc(C(C)=O)n1)c1cncn1C(C)=O | 0 |
| CC(=O)N/C(=N/c1cncc(C(C)=O)n1)c1cncn1C(C)=O | 3 |

C10H13BO4 (±1 kJ/mol)

| isomer | enthalpy above the lowest of these (kJ/mol) |
| --- | --- |
| COc1ccc([C@@H](O)/C=C\B(O)O)cc1 | 5 |
| COc1ccc([C@@H](O)/C=C/B(O)O)cc1 | 0 |

C4H6ClNO3 (±0.8 kJ/mol)

| isomer | enthalpy above the lowest of these (kJ/mol) |
| --- | --- |
| O=[N+]([O-])CO/C=C/CCl | 0 |
| O=[N+]([O-])CO/C=C\CCl | 2 |